A relaxed molecule, computed positions (Å). Atoms in the order of the SMILES, hydrogens last

Fc1ccc(-c2cccs2)cc1

Aromatic bonds: C2:C3, C2:C12, C3:C4, C4:C5, C5:C11, C6:C7, C6:S10, C7:C8, C8:C9, C9:S10, C11:C12

Angles: F1–C2–C3 119°, F1–C2–C12 119°, C3–C2–C12 122°, C2–C3–C4 119°, C3–C4–C5 121°, C4–C5–C6 120°, C4–C5–C11 119°, C6–C5–C11 121°, C5–C6–C7 128°, C5–C6–S10 121°, C7–C6–S10 111°, C6–C7–C8 113°, C7–C8–C9 112°, C8–C9–S10 112°, C6–S10–C9 92°, C5–C11–C12 121°, C2–C12–C11 119°

19
Fc1ccc(-c2cccs2)cc1
F 0.186 2.356 3.792
C 0.167 1.646 2.652
C -0.783 1.947 1.693
C -0.794 1.212 0.516
C 0.125 0.179 0.303
C 0.084 -0.600 -0.939
C -1.005 -0.896 -1.719
C -0.679 -1.687 -2.853
C 0.653 -1.980 -2.918
S 1.513 -1.291 -1.609
C 1.069 -0.092 1.297
C 1.099 0.641 2.476
H -1.486 2.747 1.867
H -1.513 1.451 -0.254
H -2.007 -0.581 -1.471
H -1.400 -2.029 -3.579
H 1.173 -2.557 -3.663
H 1.778 -0.897 1.156
H 1.821 0.435 3.252